**Calculated electron affinities of radicals (gas phase, 298.15 K, machine-learned potential, ±2 kJ/mol)**

radical: anion | electron affinity (kJ/mol)
CCOC(=O)c1cccc([S])c1: CCOC(=O)c1cccc([S-])c1 | 249